## Computed enthalpies of isomers (gas phase, 298.15 K)

### C9H14O2 (±0.2 kcal/mol)

isomer,enthalpy above the lowest of these (kcal/mol)
COC[C@H](C=O)/C=C\C1CC1,0.0
COC[C@H](C=O)/C=C/C1CC1,0.2

### C4H9NO (±0.16 kcal/mol)

isomer,enthalpy above the lowest of these (kcal/mol)
N[C@H]1C[C@H]1CO,0.0
N[C@H]1C[C@@H]1CO,1.4

### C8H10BNO4 (±0.6 kcal/mol)

isomer,enthalpy above the lowest of these (kcal/mol)
Cc1ccc(N(B(O)O)C(=O)O)cc1,0.0
O=C(O)N(Cc1ccccc1)B(O)O,0.7
O=C(O)[C@H](NB(O)O)c1ccccc1,11.0
CNc1cc(B(O)O)ccc1C(=O)O,28.4
COC(=O)c1cnc(B(O)O)cc1C,36.1
OB(O)CO[C@H]1Cc2cnccc2O1,57.2
CC(=O)c1cc(NO)ccc1B(O)O,75.5

### C16H17N3O2 (±0.3 kcal/mol)

isomer,enthalpy above the lowest of these (kcal/mol)
C=CN(C)C(=O)c1cccc2cc(/C=N/O)cc(CN)c12,0.0
C=CN(C)C(=O)c1cccc2cc(/C=N\O)cc(CN)c12,2.6

### C12H22N2O3S (±0.3 kcal/mol)

isomer,enthalpy above the lowest of these (kcal/mol)
CC(=O)N[C@H]1CCN[C@H]2CC[C@H](S(C)(=O)=O)C[C@@H]21,0.0
CC(=O)N[C@H]1CCN[C@H]2CC[C@@H](S(C)(=O)=O)C[C@@H]21,1.8
CC(=O)N[C@H]1CCN[C@H]2CC[C@@H](S(C)(=O)=O)C[C@H]21,1.8
CC(=O)N[C@H]1CCN[C@H]2CC[C@H](S(C)(=O)=O)C[C@H]21,4.8

### C7H11NO3 (±0.2 kcal/mol)

isomer,enthalpy above the lowest of these (kcal/mol)
C=C(C)CC(=O)O/N=C/CO,0.0
C=C(C)CC(=O)O/N=C\CO,1.3

### C6H4F3N3O2 (±0.6 kcal/mol)

isomer,enthalpy above the lowest of these (kcal/mol)
CC(=O)c1cnnc(OC(F)(F)F)n1,0.0
CC(=O)c1cnnnc1OC(F)(F)F,19.4
COC(=O)c1nnncc1C(F)(F)F,22.3
Nc1cnc(C(F)(F)F)cc1[N+](=O)[O-],30.1

### C5H7F3O2S (±0.2 kcal/mol)

isomer,enthalpy above the lowest of these (kcal/mol)
CS/C=C/[C@H](O)OC(F)(F)F,0.0
CS/C=C\[C@H](O)OC(F)(F)F,0.0